## Heats of reaction (computed, isolated molecules, 298.15 K, ±0.7 kcal/mol)

reaction,ΔH (kcal/mol)
CCc1cc(C(=O)OC)n[nH]1 + O = CCc1cc(C(=O)O)n[nH]1 + CO,3.8
CCc1cc(C(=O)OC)n[nH]1 + C = CC + COC(=O)c1cc(C)[nH]n1,2.2
CCc1cc(C(=O)OC)n[nH]1 + ClCl = COC(=O)c1cc(CCCl)[nH]n1 + Cl,-29.1
CCc1cc(C(=O)OC)n[nH]1 + O[N+](=O)[O-] = CCc1[nH]nc(C(=O)OC)c1[N+](=O)[O-] + O,-24.0
CCc1cc(C(=O)OC)n[nH]1 + ClCl = CCc1[nH]nc(C(=O)OC)c1Cl + Cl,-24.9
CCc1cc(C(=O)OC)n[nH]1 + ClCl = COC(=O)c1cc(C(C)Cl)[nH]n1 + Cl,-29.7
CCc1cc(C2CC2)[nH]n1 + [H][H] = CCc1cc(C(C)C)[nH]n1,-37.0
CCc1cc(C2CC2)[nH]n1 + C = CC + Cc1cc(C2CC2)[nH]n1,2.5
CCc1cc(C2CC2)[nH]n1 + ClCl = CCc1cc(C2(Cl)CC2)[nH]n1 + Cl,-28.7
CCc1cc(C2CC2)[nH]n1 + O[N+](=O)[O-] = CCc1n[nH]c(C2CC2)c1[N+](=O)[O-] + O,-30.3
CCc1cc(C2CC2)[nH]n1 + [H][H] = CCCc1cc(CC)n[nH]1,-36.2
CCc1cc(C2CC2)[nH]n1 + ClCl = CC(Cl)c1cc(C2CC2)[nH]n1 + Cl,-30.5
CCc1cc(C2CC2)[nH]n1 + ClCl = CCc1n[nH]c(C2CC2)c1Cl + Cl,-27.9
CCc1cc(CN)[nH]n1 + C = CCc1cc(C)[nH]n1 + CN,5.1
CCc1cc(CN)[nH]n1 + O[N+](=O)[O-] = CCc1n[nH]c(CN)c1[N+](=O)[O-] + O,-31.8
CCc1cc(CN)[nH]n1 + ClCl = CCc1n[nH]c(CN)c1Cl + Cl,-28.1
CCc1cc(CN)[nH]n1 + ClCl = CCc1cc(C(N)Cl)[nH]n1 + Cl,-33.5
CCc1cc(CN)[nH]n1 + ClCl = NCc1cc(CCCl)n[nH]1 + Cl,-29.1
CCc1cc(CN)n[nH]1 + ClCl = NCc1cc(CCCl)[nH]n1 + Cl,-29.2
CCc1cc(CN)n[nH]1 + ClCl = CCc1cc(C(N)Cl)n[nH]1 + Cl,-34.6
CCc1cc(CN)n[nH]1 + ClCl = CCc1[nH]nc(CN)c1Cl + Cl,-28.0
CCc1cc(CN)n[nH]1 + C = CC + Cc1cc(CN)n[nH]1,2.2
CCc1cc(CN)n[nH]1 + O[N+](=O)[O-] = CCc1[nH]nc(CN)c1[N+](=O)[O-] + O,-31.2
CCc1cc(CO)n[nH]1 + ClCl = CCc1cc(C(O)Cl)n[nH]1 + Cl,-33.5
CCc1cc(CO)n[nH]1 + ClCl = CC(Cl)c1cc(CO)n[nH]1 + Cl,-29.2
CCc1cc(CO)n[nH]1 + ClCl = CCc1[nH]nc(CO)c1Cl + Cl,-27.2
CCc1cc(CO)n[nH]1 + C = CC + Cc1cc(CO)n[nH]1,2.4
CCc1cc(CO)n[nH]1 + O[N+](=O)[O-] = CCc1[nH]nc(CO)c1[N+](=O)[O-] + O,-31.2
CCc1cc(CO)n[nH]1 = CCc1cc(C=O)n[nH]1 + [H][H],15.0
CCc1cc(Cc2ccccc2)[nH]n1 + C = CCc1cc(C)[nH]n1 + Cc1ccccc1,2.7
CCc1cc(Cc2ccccc2)[nH]n1 + ClCl = CCc1cc(Cc2cccc(Cl)c2)[nH]n1 + Cl,-29.3
CCc1cc(Cc2ccccc2)[nH]n1 + ClCl = ClCCc1cc(Cc2ccccc2)[nH]n1 + Cl,-29.1
CCc1cc(Cc2ccccc2)[nH]n1 + C = CC + Cc1cc(Cc2ccccc2)[nH]n1,2.3
CCc1cc(Cc2ccccc2)[nH]n1 + ClCl = CC(Cl)c1cc(Cc2ccccc2)[nH]n1 + Cl,-30.5
CCc1cc(Cc2ccccc2)[nH]n1 + O[N+](=O)[O-] = CCc1cc(Cc2cccc([N+](=O)[O-])c2)[nH]n1 + O,-30.2
CCc1cc(Cc2ccccc2)[nH]n1 + O[N+](=O)[O-] = CCc1cc(Cc2ccccc2[N+](=O)[O-])[nH]n1 + O,-29.5
CCc1cc(Cc2ccccc2)[nH]n1 + ClCl = CCc1cc(Cc2ccc(Cl)cc2)[nH]n1 + Cl,-29.2